Acidities, calculated (gas phase, 298.15 K, from a machine-learned potential, ±0.02 eV):

C#Cc1ccc(C=O)s1:

ion formed	atom	deprotonation enthalpy (eV)
[C-]#Cc1ccc(C=O)s1	C	15.524

N#CC1CCC(=O)C(C(F)(F)F)C1:

ion formed	atom	deprotonation enthalpy (eV)
N#CC1CCC(=O)[C-](C(F)(F)F)C1	C	14.783
N#CC1C[CH-]C(=O)C(C(F)(F)F)C1	C	15.107
N#C[C-]1CCC(=O)C(C(F)(F)F)C1	C	15.518

O=C(O)N1CCC(Cc2ccccc2)C1:

ion formed	atom	deprotonation enthalpy (eV)
O=C([O-])N1CCC(Cc2ccccc2)C1	O	15.034

CS(=O)(=O)COO:

ion formed	atom	deprotonation enthalpy (eV)
CS(=O)(=O)CO[O-]	O	15.172
[CH2-]S(=O)(=O)COO	C	15.425

CS(=O)(=O)N1CCC(F)CC1=O:

ion formed	atom	deprotonation enthalpy (eV)
CS(=O)(=O)N1CCC(F)[CH-]C1=O	C	14.974
[CH2-]S(=O)(=O)N1CCC(F)CC1=O	C	15.486

C#Cc1c(OC(C)=O)cccc1C(N)=O:

ion formed	atom	deprotonation enthalpy (eV)
[C-]#Cc1c(OC(C)=O)cccc1C(N)=O	C	15.215
C#Cc1c(OC(C)=O)cccc1C([NH-])=O	N	15.310
C#Cc1c(OC([CH2-])=O)cccc1C(N)=O	C	15.546

CC(=CN)C1CC1:

ion formed	atom	deprotonation enthalpy (eV)
CC(=C[NH-])C1CC1	N	16.228